Bonds broken and formed, computed (isolated molecules, 298.15 K, bond dissociation enthalpies in kcal/mol, ±0.5 kcal/mol):

C=CCCCC(=O)OC + ClCl -> C=CCCl + COC(=O)CCCl; broken C-C in C=CCCCC(=O)OC 75.2, Cl-Cl in ClCl 57.8; formed C-Cl in C=CCCl 69.4, C-Cl in COC(=O)CCCl 84.3; ΔH 133.0 - 153.7 = -20.7 kcal/mol